Electron affinities of radicals (computed, isolated molecules, 298.15 K, ±3 kJ/mol)

{"radical": "O=S(=O)([N]c1cnccn1)c1ccccc1C(F)F", "anion": "O=S(=O)([N-]c1cnccn1)c1ccccc1C(F)F", "electron_affinity_kj_per_mol": 374.7}